A distorted molecule, calculated positions (Å), displacements from the relaxed shape (Å), forces (eV/Å, ±0.009) and work on the way back, half of force times distance (eV). Atoms in the order of the SMILES, hydrogens last

CC(=O)C/C(O)=C\C(=O)CCc1ccccc1

C1: at (1.707, 2.243, 1.702); moved by (-0.098, -0.008, -0.047); force (4.698, 0.226, 1.993); work (0.278)
C2: at (1.958, 2.093, 0.268); moved by (0.000, 0.000, 0.000); force (-0.831, -0.098, -1.110); work (0.000)
O3: at (3.047, 1.944, -0.255); moved by (0.000, 0.000, 0.000); force (0.052, 0.037, 0.356); work (0.000)
C4: at (0.679, 2.167, -0.542); moved by (0.000, 0.000, 0.000); force (0.032, -0.055, -0.385); work (0.000)
C5: at (0.688, 1.352, -1.803); moved by (0.000, 0.000, 0.000); force (-0.056, 0.039, 0.011); work (0.000)
O6: at (1.821, 1.368, -2.527); moved by (0.000, 0.000, 0.000); force (0.013, -0.004, 0.001); work (0.000)
C7: at (-0.351, 0.610, -2.234); moved by (0.000, 0.000, 0.000); force (-0.002, -0.018, 0.004); work (0.000)
C8: at (-1.613, 0.450, -1.508); moved by (0.000, 0.000, 0.000); force (-0.004, 0.015, -0.016); work (0.000)
O9: at (-2.073, 1.276, -0.734); moved by (0.000, 0.000, 0.000); force (0.003, -0.008, -0.005); work (0.000)
C10: at (-2.314, -0.877, -1.713); moved by (0.000, 0.000, 0.000); force (0.021, -0.009, 0.014); work (0.000)
C11: at (-1.422, -2.051, -1.268); moved by (0.000, 0.000, 0.000); force (-0.013, -0.003, -0.031); work (0.000)
C12: at (-0.815, -1.838, 0.095); moved by (0.000, 0.000, 0.000); force (0.004, 0.009, 0.018); work (0.000)
C13: at (0.563, -1.686, 0.242); moved by (0.000, 0.000, 0.000); force (0.024, 0.010, 0.026); work (0.000)
C14: at (1.129, -1.458, 1.494); moved by (0.000, 0.000, 0.000); force (-0.051, 0.001, 0.003); work (0.000)
C15: at (0.315, -1.372, 2.619); moved by (0.000, 0.000, 0.000); force (0.026, -0.006, -0.027); work (0.000)
C16: at (-1.062, -1.518, 2.483); moved by (0.000, 0.000, 0.000); force (-0.023, 0.006, 0.042); work (0.000)
C17: at (-1.620, -1.748, 1.232); moved by (0.000, 0.000, 0.000); force (-0.006, -0.006, -0.030); work (0.000)
H18: at (2.778, 2.328, 2.224); moved by (0.000, 0.000, 0.000); force (-2.182, -0.169, -0.998); work (0.000)
H19: at (1.200, 3.130, 1.968); moved by (0.000, 0.000, 0.000); force (-0.913, 0.849, 0.008); work (0.000)
H20: at (1.262, 1.386, 2.135); moved by (0.000, 0.000, 0.000); force (-0.805, -0.816, 0.168); work (0.000)
H21: at (-0.183, 1.907, 0.064); moved by (0.000, 0.000, 0.000); force (0.012, -0.002, -0.006); work (0.000)
H22: at (0.553, 3.224, -0.807); moved by (0.000, 0.000, 0.000); force (-0.009, 0.012, -0.006); work (0.000)
H23: at (2.541, 1.663, -1.939); moved by (0.000, 0.000, 0.000); force (-0.012, 0.004, -0.018); work (0.000)
H24: at (-0.190, 0.002, -3.115); moved by (0.000, 0.000, 0.000); force (0.000, -0.005, -0.006); work (0.000)
H25: at (-3.235, -0.847, -1.136); moved by (0.000, 0.000, 0.000); force (-0.007, 0.002, 0.002); work (0.000)
H26: at (-2.568, -0.999, -2.768); moved by (0.000, 0.000, 0.000); force (-0.005, -0.003, 0.000); work (0.000)
H27: at (-0.620, -2.198, -1.992); moved by (0.000, 0.000, 0.000); force (-0.008, 0.005, 0.009); work (0.000)
H28: at (-2.025, -2.961, -1.270); moved by (0.000, 0.000, 0.000); force (0.007, 0.001, -0.001); work (0.000)
H29: at (1.200, -1.744, -0.632); moved by (0.000, 0.000, 0.000); force (-0.002, -0.004, -0.006); work (0.000)
H30: at (2.200, -1.351, 1.588); moved by (0.000, 0.000, 0.000); force (0.022, 0.000, -0.003); work (0.000)
H31: at (0.750, -1.199, 3.593); moved by (0.000, 0.000, 0.000); force (0.003, -0.002, 0.010); work (0.000)
H32: at (-1.702, -1.453, 3.352); moved by (0.000, 0.000, 0.000); force (0.015, -0.001, -0.020); work (0.000)
H33: at (-2.693, -1.853, 1.135); moved by (0.000, 0.000, 0.000); force (-0.002, -0.001, 0.003); work (0.000)

Sum of the work: 0.278 eV. Energy above the relaxed shape: 0.301 eV